**Conformers (calculated, gas phase, atoms numbered as in the SMILES, hydrogens last, ±0.4 kJ/mol)**

C/C(=C/Cl)B(O)O:

| conformer | shape | relative energy (kJ/mol) |
| --- | --- | --- |
| 1 | C1-C2-B5-O6 0°; C2-B5-O6-H12 -180°; C2-B5-O7-H13 0° | 0.00 |
| 2 | C1-C2-B5-O6 0°; C2-B5-O6-H12 0°; C2-B5-O7-H13 0° | 13.37 |
| 3 | C1-C2-B5-O6 1°; C2-B5-O6-H12 0°; C2-B5-O7-H13 -180° | 19.36 |

C/C(=C\Cl)B(O)O:

| conformer | shape | relative energy (kJ/mol) |
| --- | --- | --- |
| 1 | C1-C2-B5-O6 -179°; C2-B5-O6-H12 180°; C2-B5-O7-H13 0° | 0.00 |
| 2 | C1-C2-B5-O6 -178°; C2-B5-O6-H12 1°; C2-B5-O7-H13 -180° | 4.53 |
| 3 | C1-C2-B5-O6 180°; C2-B5-O6-H12 180°; C2-B5-O7-H13 180° | 10.08 |

C/C(=C\Cl)C(F)F:

| conformer | shape | relative energy (kJ/mol) |
| --- | --- | --- |
| 1 | C1-C2-C5-F6 -58° | 0.00 |
| 2 | C1-C2-C5-F6 -60° | 3.74 |

C/C(=C\Cl)Cc1ccccc1:

| conformer | shape | relative energy (kJ/mol) |
| --- | --- | --- |
| 1 | C1-C2-C5-C6 -63°; C2-C5-C6-C7 -61° | 0.00 |
| 2 | C1-C2-C5-C6 -61°; C2-C5-C6-C7 -67° | 0.12 |
| 3 | C1-C2-C5-C6 -180°; C2-C5-C6-C7 -89° | 1.41 |

C/C(=C/Cl)c1ccco1:

| conformer | shape | relative energy (kJ/mol) |
| --- | --- | --- |
| 1 | C1-C2-C5-C6 -180° | 0.00 |
| 2 | C1-C2-C5-C6 0° | 6.43 |

C/C(=C\Cl)c1ccco1:

| conformer | shape | relative energy (kJ/mol) |
| --- | --- | --- |
| 1 | C1-C2-C5-C6 0° | 0.00 |
| 2 | C1-C2-C5-C6 -180° | 8.29 |